Electron affinities of radicals, calculated (gas phase, 298.15 K, from a machine-learned potential, ±2 kJ/mol)

| radical | anion | electron affinity (kJ/mol) |
| --- | --- | --- |
| [C]#CC(=O)C=CC(O)B(O)O | [C-]#CC(=O)C=CC(O)B(O)O | 396 |
| C#CC(=O)C=CC(O)B([O])O | C#CC(=O)C=CC(O)B([O-])O | 348 |
| [C]#CC(=O)C=CC(O)C(F)F | [C-]#CC(=O)C=CC(O)C(F)F | 395 |
| C#CC(=O)C=CC([O])C(F)F | C#CC(=O)C=CC([O-])C(F)F | 305 |